**Enthalpies of isomers (computed, gas phase, 298.15 K)**

C6H11NO2 (±0.19 kcal/mol)

| isomer | relative enthalpy (kcal/mol) |
| --- | --- |
| CC(=O)O/C=C\CCN | 0.0 |
| CC(=O)O/C=C/CCN | 0.3 |

C10H12N4S (±0.2 kcal/mol)

| isomer | relative enthalpy (kcal/mol) |
| --- | --- |
| N#CN1CSCC[C@@H]1/C=N\c1cc[nH]c1 | 4.0 |
| N#CN1CSCC[C@@H]1/C=N/c1cc[nH]c1 | 0.0 |

C13H20O3 (±0.3 kcal/mol)

| isomer | relative enthalpy (kcal/mol) |
| --- | --- |
| O=C(CC1CCCCC1)[C@@H]1CO[C@H]2CO[C@H]21 | 0.6 |
| O=C(CC1CCCCC1)[C@@H]1CO[C@@H]2CO[C@@H]21 | 0.0 |
| O=C(CC1CCCCC1)[C@@H]1CO[C@@H]2CO[C@H]21 | 39.0 |
| O=C(CC1CCCCC1)[C@@H]1CO[C@H]2CO[C@@H]21 | 37.0 |

C10H18N2O2 (±0.2 kcal/mol)

| isomer | relative enthalpy (kcal/mol) |
| --- | --- |
| NC[C@@H]1C[C@@H]2CCCN[C@@H]2[C@H]1C(=O)O | 0.2 |
| NC[C@@H]1C[C@@H]2CCCN[C@H]2[C@H]1C(=O)O | 0.0 |
| NC[C@@H]1C[C@@H]2CCCN[C@@H]2[C@@H]1C(=O)O | 2.9 |
| NC[C@@H]1C[C@@H]2CCCN[C@H]2[C@@H]1C(=O)O | 0.8 |

C16H15N3 (±0.8 kcal/mol)

| isomer | relative enthalpy (kcal/mol) |
| --- | --- |
| c1ccc(CCCc2cccc3ncnnc23)cc1 | 4.9 |
| Cc1ccc([C@@H](C)c2cccc3ccnnc23)cn1 | 3.3 |
| c1cnnc(CCCc2ccc3ccccc3n2)c1 | 0.0 |

C8H14N2O2 (±0.2 kcal/mol)

| isomer | relative enthalpy (kcal/mol) |
| --- | --- |
| COC(=O)[C@@H]1C[C@H]2CCN[C@@H]2N1 | 14.2 |
| COC(=O)[C@@H]1C[C@@H]2CCN[C@@H]2N1 | 0.7 |
| COC(=O)[C@@H]1C[C@@H]2CCN[C@H]2N1 | 13.6 |
| COC(=O)[C@@H]1C[C@H]2CCN[C@H]2N1 | 0.0 |